Electron affinities of radicals, calculated (gas phase, 298.15 K, ±2 kJ/mol)

radical: anion | electron affinity (kJ/mol)
C[N]C1CCCCSC1: C[N-]C1CCCCSC1 | 98